**Computed geometry (isolated molecules, Å, at the energy minimum)**

32
C11H16N2O2S
C 2.018 -0.506 -1.462
H -0.872 1.161 2.305
C 1.276 1.261 2.321
C -1.342 0.168 -0.046
C 0.011 0.078 0.646
C -1.698 -4.342 -1.053
N -1.769 -3.901 0.161
C 0.032 1.797 -1.132
H -2.178 -0.097 0.598
C -1.389 1.576 -0.614
H -2.162 1.686 -1.373
C -1.503 -2.001 -0.943
H 2.120 0.569 2.358
O 2.133 0.598 -0.591
H -1.615 2.266 0.201
H 1.288 1.861 3.229
C 1.345 2.092 1.045
N -1.651 -2.531 0.232
H 0.287 2.848 -1.264
O -1.379 -0.710 -1.208
H -1.773 -5.389 -1.299
H 3.012 -0.681 -1.863
H 0.149 1.301 -2.094
C 0.920 1.130 -0.070
C -0.027 0.490 2.125
H 1.688 -1.408 -0.941
H -0.145 -0.368 2.784
S -1.479 -3.127 -2.261
H 0.627 2.913 1.109
H 1.332 -0.316 -2.290
H 2.325 2.510 0.824
H 0.420 -0.925 0.564

Structure: CO[C@]12CCC[C@H]1[C@H](Oc1nncs1)CC2

32
C11H16N2O2S
H -3.518 -0.205 2.043
H -0.531 1.962 2.092
C 0.186 -2.023 -0.324
H -1.600 -0.156 2.835
H -4.357 0.527 0.666
H -0.455 1.194 -0.697
C 2.345 0.344 -2.015
H -1.928 -1.806 -0.666
O -2.365 0.427 0.423
O 1.939 -0.660 -1.251
N 1.583 1.235 -2.569
C 3.581 1.896 -3.277
C -0.035 0.378 -0.116
H 1.742 0.178 1.116
H 0.028 -0.674 -2.007
H 4.304 2.501 -3.799
H -1.561 -2.471 0.931
C -1.232 -1.759 0.175
H 0.271 -2.894 -0.970
C -0.748 -0.179 2.158
C 0.957 0.914 0.926
C -1.175 -0.310 0.688
H 1.441 1.832 0.594
S 4.039 0.522 -2.335
C -3.545 -0.135 0.953
H -0.133 -1.041 2.432
C 0.108 1.082 2.183
N 2.311 2.140 -3.308
H -3.740 -1.130 0.544
C 0.512 -0.722 -1.031
H 0.700 1.184 3.092
H 0.874 -2.152 0.515

Structure: CO[C@]12CCC[C@H]1[C@@H](Oc1nncs1)CC2

32
C11H16N2O2S
H -0.694 1.181 -2.066
H -0.192 1.994 2.474
H -1.015 1.725 0.158
N -2.114 -0.775 -2.339
C 0.682 0.769 0.939
H 1.128 2.784 0.371
H -2.033 0.550 2.728
C -1.465 -0.266 0.767
C -2.493 -2.834 -3.083
C 0.081 0.949 2.323
C 2.532 -0.672 1.429
C -0.029 0.682 -1.366
H -3.059 -3.666 -3.466
N -3.029 -1.687 -2.815
O 1.258 -0.539 0.842
H -2.512 -0.148 0.501
H 2.732 -1.737 1.505
S -0.795 -2.935 -2.781
H 1.461 2.183 -1.961
C -0.921 -1.282 -2.272
H 2.108 0.604 -1.531
H -1.024 -0.879 2.822
C 1.540 1.788 0.206
O 0.174 -0.664 -1.860
C -1.185 0.044 2.268
C 1.361 1.351 -1.266
H -1.164 -1.283 0.528
H 3.312 -0.214 0.816
H 2.585 1.809 0.510
H 0.758 0.667 3.128
C -0.561 0.732 0.062
H 2.573 -0.234 2.430

Structure: CO[C@]12CCC[C@@H]1[C@H](Oc1nncs1)CC2

32
C11H16N2O2S
C -1.342 -2.640 -0.985
C 2.660 2.164 4.353
N 1.253 2.051 2.638
C 0.601 0.601 -1.671
C 0.899 1.270 -0.305
H -0.954 -3.648 -1.127
H -2.426 -2.703 -1.044
O -1.679 0.231 -0.911
C 1.794 0.872 2.588
H -3.293 1.237 -1.568
H -1.497 -1.522 -2.889
H -1.759 -1.600 0.898
H 0.292 1.317 -2.430
C 0.100 -0.989 -0.003
H 0.128 -2.083 -2.521
O 1.508 -0.077 1.709
H 0.348 2.199 -0.187
H -1.757 1.917 -2.128
C -0.909 -2.054 0.392
C 0.446 0.256 0.779
C -0.461 -0.423 -1.298
N 1.761 2.801 3.673
H 3.168 2.597 5.198
H -2.389 0.427 -2.860
S 2.989 0.560 3.804
C -2.297 0.989 -1.927
H -0.486 -2.812 1.048
H 1.955 1.502 -0.184
H 1.478 0.077 -2.051
H 1.047 -1.472 -0.266
H -0.390 0.639 1.357
C -0.787 -1.684 -2.080

Structure: CO[C@]12CCC[C@@H]1[C@@H](Oc1nncs1)CC2

46
C14H25N4O2P
C -0.533 0.471 2.871
N -1.770 -3.264 -1.307
N 0.201 -0.056 0.571
H 2.220 -0.640 4.008
C 1.764 0.637 2.312
H -3.369 -0.182 -3.909
C -2.578 0.553 -3.755
C 2.608 -0.262 0.133
H 1.951 -1.519 2.515
H 1.908 1.446 3.031
C 0.370 0.842 1.692
H 3.024 1.680 0.924
H -0.461 1.274 3.606
O -1.423 1.065 -0.806
P -0.937 -0.254 -3.580
H -1.990 -4.235 -1.182
C 2.902 0.662 1.304
H 3.369 -0.151 -0.640
C 0.102 -0.807 3.423
H 0.087 4.159 1.545
C -1.131 -0.068 0.001
H -2.543 1.228 -4.609
H -2.781 1.131 -2.857
C -1.328 -1.449 -2.257
N -1.651 -2.442 -0.280
H 0.119 3.189 3.023
H 1.005 -0.612 -1.259
H -0.177 -2.080 -4.997
H -1.836 -0.126 0.827
N -1.594 -2.740 -2.507
H -0.952 -0.790 -5.921
C 1.612 -0.671 3.105
H -1.584 0.364 2.617
H -0.088 -0.923 4.488
H -1.083 1.823 -0.313
H -1.943 -1.973 -5.034
H 1.266 1.081 -0.877
C -1.021 -1.394 -5.016
C 1.250 0.073 -0.450
O 0.126 2.179 1.197
C 0.509 3.270 2.007
H 2.616 -1.306 0.452
H 3.838 0.391 1.797
C -1.356 -1.278 -0.854
H 1.595 3.379 2.049
H -0.312 -1.674 2.912

Structure: CO[C@]12CCC[C@H]1CCCN2[C@@H](O)c1n[nH]nc1P(C)C

46
C14H25N4O2P
C 0.669 0.850 1.255
H 1.526 0.196 1.423
H -1.853 1.431 0.899
H 0.182 0.285 -2.266
C -2.470 0.122 -0.692
N 0.934 3.295 1.133
O 0.122 1.167 2.532
C -2.089 -2.733 1.911
H -3.963 -0.633 0.698
H -2.746 -2.764 2.779
H 0.565 1.758 -3.197
H 1.493 5.127 0.434
H 0.584 -2.680 -1.905
P 2.442 1.015 -1.792
C 1.834 2.283 -0.639
N -0.242 0.144 0.394
H 1.237 -2.094 1.654
H 1.217 0.182 -3.696
C -0.590 -1.220 0.786
C -3.038 -0.972 0.229
C 0.719 -2.340 -0.881
C -2.021 -1.327 1.308
C 1.149 2.105 0.582
H -2.025 -0.338 -1.573
H -1.068 1.753 -0.646
H 0.234 -1.164 2.766
H 2.880 2.944 -3.254
C -1.411 0.955 0.015
N 1.478 4.137 0.270
H -0.296 -3.948 1.681
C 3.441 2.082 -2.898
H -2.482 -3.433 1.175
C 0.210 -1.853 1.924
H 4.328 2.430 -2.373
H -3.278 -1.858 -0.359
H 1.216 -3.131 -0.313
H -0.510 -3.363 3.321
H 0.067 2.125 2.604
H 1.350 -1.449 -0.883
O -0.567 -2.064 -0.368
C 0.948 0.802 -2.841
H -3.261 0.790 -1.033
H -2.083 -0.590 2.114
C -0.626 -3.095 2.272
H 3.760 1.477 -3.747
N 2.031 3.598 -0.802

Structure: CO[C@]12CCC[C@@H]1CCCN2[C@H](O)c1n[nH]nc1P(C)C